**Reaction enthalpies from bond strengths, computed (gas phase, 298.15 K, bond dissociation enthalpies in kJ/mol, from a machine-learned potential, ±1.8 kJ/mol)**

CC(=S)N(C)C + Cl -> CC(=S)Cl + CNC; broken C-N in CC(=S)N(C)C 378.8, Cl-H in Cl 431.1; formed C-Cl in CC(=S)Cl 332.3, N-H in CNC 392.6; ΔH 809.9 - 724.9 = 85.0 kJ/mol